**Conformers, computed (gas phase, atoms numbered as in the SMILES, hydrogens last, ±0.1 kcal/mol)**

**C=C[C@@H](CCl)O/C=C/Cc1ccccc1**

| conformer | shape | relative energy (kcal/mol) |
| --- | --- | --- |
| 1 | C1-C2-C3-C4 112°; C2-C3-C4-Cl5 -68°; C2-C3-O6-C7 76°; C3-O6-C7-C8 1°; C7-C8-C9-C10 117° | 0.00 |
| 2 | C1-C2-C3-C4 112°; C2-C3-C4-Cl5 -75°; C2-C3-O6-C7 159°; C3-O6-C7-C8 1°; C7-C8-C9-C10 -116° | 0.22 |
| 3 | C1-C2-C3-C4 -112°; C2-C3-C4-Cl5 -64°; C2-C3-O6-C7 83°; C3-O6-C7-C8 -8°; C7-C8-C9-C10 2° | 0.23 |
| 4 | C1-C2-C3-C4 -123°; C2-C3-C4-Cl5 -73°; C2-C3-O6-C7 158°; C3-O6-C7-C8 1°; C7-C8-C9-C10 0° | 0.31 |
| 5 | C1-C2-C3-C4 111°; C2-C3-C4-Cl5 -77°; C2-C3-O6-C7 159°; C3-O6-C7-C8 1°; C7-C8-C9-C10 -118° | 0.34 |

**C=C[C@@H](CCl)O/C=C/NC(C)=O**

| conformer | shape | relative energy (kcal/mol) |
| --- | --- | --- |
| 1 | C1-C2-C3-C4 110°; C2-C3-C4-Cl5 -174°; C2-C3-O6-C7 79°; C3-O6-C7-C8 -4°; C7-C8-N9-C10 177° | 0.00 |
| 2 | C1-C2-C3-C4 110°; C2-C3-C4-Cl5 57°; C2-C3-O6-C7 75°; C3-O6-C7-C8 1°; C7-C8-N9-C10 179° | 0.64 |
| 3 | C1-C2-C3-C4 119°; C2-C3-C4-Cl5 -173°; C2-C3-O6-C7 72°; C3-O6-C7-C8 157°; C7-C8-N9-C10 2° | 0.92 |
| 4 | C1-C2-C3-C4 120°; C2-C3-C4-Cl5 -66°; C2-C3-O6-C7 68°; C3-O6-C7-C8 144°; C7-C8-N9-C10 179° | 1.06 |
| 5 | C1-C2-C3-C4 -112°; C2-C3-C4-Cl5 -63°; C2-C3-O6-C7 83°; C3-O6-C7-C8 -10°; C7-C8-N9-C10 2° | 1.33 |

**C=C[C@@H](CCl)O/C=C/S(C)(=O)=O**

| conformer | shape | relative energy (kcal/mol) |
| --- | --- | --- |
| 1 | C1-C2-C3-C4 -108°; C2-C3-C4-Cl5 -170°; C2-C3-O6-C7 82°; C3-O6-C7-C8 -7°; C7-C8-S9-C10 111° | 0.00 |
| 2 | C1-C2-C3-C4 -121°; C2-C3-C4-Cl5 -73°; C2-C3-O6-C7 157°; C3-O6-C7-C8 1°; C7-C8-S9-C10 -113° | 0.59 |
| 3 | C1-C2-C3-C4 120°; C2-C3-C4-Cl5 -174°; C2-C3-O6-C7 72°; C3-O6-C7-C8 178°; C7-C8-S9-C10 -111° | 0.62 |
| 4 | C1-C2-C3-C4 125°; C2-C3-C4-Cl5 -66°; C2-C3-O6-C7 70°; C3-O6-C7-C8 -175°; C7-C8-S9-C10 112° | 0.63 |
| 5 | C1-C2-C3-C4 120°; C2-C3-C4-Cl5 57°; C2-C3-O6-C7 66°; C3-O6-C7-C8 -176°; C7-C8-S9-C10 113° | 1.08 |